Computed isomers (gas phase, 298.15 K)

C3H7ClOSi (±0.16 kcal/mol):

isomer	enthalpy above the lowest of these (kcal/mol)
O/C(=C\[SiH3])CCl	0.0
O/C(=C/[SiH3])CCl	1.0

C4H4N2O4 (±0.2 kcal/mol):

isomer	enthalpy above the lowest of these (kcal/mol)
O=CCC(=O)/N=C\[N+](=O)[O-]	0.0
O=CCC(=O)/N=C/[N+](=O)[O-]	0.2

C11H10N2O3 (±0.3 kcal/mol):

isomer	enthalpy above the lowest of these (kcal/mol)
CC#C/C(Cc1ccc([N+](=O)[O-])cc1)=N\O	0.0
CC#C/C(Cc1ccc([N+](=O)[O-])cc1)=N/O	0.9

C8H16O2S2 (±0.5 kcal/mol):

isomer	enthalpy above the lowest of these (kcal/mol)
CC(C)(C)CSSCCC(=O)O	0.0
CS[C@@H]1CC[C@@H](S(C)(=O)=O)CC1	21.8
CS(=O)(=O)[C@H]1CCCC[C@H](S)C1	26.1
CS(=O)(=O)[C@H]1CCCCSCC1	30.7
C=CCC[C@H](CSC)S(C)(=O)=O	44.1
C[S@@](=O)[C@@H]1CC[C@@H]([S@](C)=O)CC1	48.8

C7H16N2O (±0.5 kcal/mol):

isomer	enthalpy above the lowest of these (kcal/mol)
CN(C)[C@H]1CCN[C@@H]1CO	0.0
CN(C)[C@H]1CCOC[C@H]1N	0.4
CC[C@H]1CCCN[C@H]1NO	15.2

C11H19NO (±0.2 kcal/mol):

isomer	enthalpy above the lowest of these (kcal/mol)
CN(C)[C@H]1C[C@@H](C2CC2)CCC1=O	0.0
CN(C)[C@H]1C[C@H](C2CC2)CCC1=O	0.7